Enthalpies of isomers, calculated (gas phase, 298.15 K, machine-learned potential, ±0.2 kcal/mol)

C13H15ClO

isomer	relative enthalpy (kcal/mol)
C=C(CO/C=C\CCl)c1ccc(C)cc1	0.0
C=C(CO/C=C/CCl)c1ccc(C)cc1	0.6

C11H12O2S

isomer	relative enthalpy (kcal/mol)
O=C(O)C/C=C(\c1cccs1)C1CC1	0.0
O=C(O)C/C=C(/c1cccs1)C1CC1	0.5